# Computed enthalpies of isomers (isolated molecules, 298.15 K)

## C5H11OPS2 (±0.4 kcal/mol)

isomer: enthalpy above the lowest of these (kcal/mol)
CP(C)CC(=O)SCS: 0.0
CP(C)CSSCC=O: 10.1
CP(C)COC(=S)CS: 17.2

## C14H28N2O4S (±0.3 kcal/mol)

CO[C@@H]1C[C@@H]2CNC[C@@H](S(N)(=O)=O)[C@@]2(C)O[C@H]1C(C)(C)C: 0.0
CO[C@@H]1C[C@@H]2CNC[C@H](S(N)(=O)=O)[C@@]2(C)O[C@H]1C(C)(C)C: 0.1
CO[C@@H]1C[C@@H]2CNC[C@@H](S(N)(=O)=O)[C@]2(C)O[C@H]1C(C)(C)C: 0.5
CO[C@@H]1C[C@@H]2CNC[C@H](S(N)(=O)=O)[C@@]2(C)O[C@@H]1C(C)(C)C: 8.1

## C7H11NO2S (±0.5 kcal/mol)

C=C(C)CSC(=O)CC(N)=O: 0.0
C=CCSC(=O)CNC(C)=O: 8.3
NC(=O)CSC(=O)CC1CC1: 9.0
N#CCCSC(=O)CCCO: 10.5
C=CC/C=N/OC(=O)CSC: 58.7
CS/C=N/OC(=O)CC1CC1: 61.9

## C5H4FNO2 (±0.19 kcal/mol)

N#CCOC(=O)/C=C/F: 0.0
N#CCOC(=O)/C=C\F: 2.6

## C5H8O3 (±0.18 kcal/mol)

C1OC[C@@H]([C@@H]2CO2)O1: 0.0
C1OC[C@@H]([C@H]2CO2)O1: 0.0

## C12H11FO2 (±0.2 kcal/mol)

O=C(O)C/C=C/C=C/c1ccc(F)cc1: 0.0
O=C(O)C/C=C\C=C\c1ccc(F)cc1: 1.1
O=C(O)C/C=C/C=C\c1ccc(F)cc1: 2.3
O=C(O)C/C=C\C=C/c1ccc(F)cc1: 3.5

## C8H13NO2 (±0.2 kcal/mol)

CC(=O)C[C@@H]1N[C@@H]1CC(C)=O: 0.0
CC(=O)C[C@@H]1N[C@H]1CC(C)=O: 0.5

## C16H23ClFN2P (±0.3 kcal/mol)

Cc1c(Cl)c(CN)c(F)c(/C=N/C2CCCC2)c1P(C)C: 0.0
Cc1c(Cl)c(CN)c(F)c(/C=N\C2CCCC2)c1P(C)C: 2.5